# Calculated geometry (isolated molecules, Å, at the energy minimum)

16
C6H8FN
C 0.45 0.79 -0.67
H -0.47 -2.85 0.87
N 0.57 -0.41 -0.02
C -0.74 -1.96 1.44
H -1.24 2.17 -0.84
C -0.83 1.25 -0.45
C -1.49 0.29 0.37
H 1.42 -0.94 0.05
F 2.62 1.75 -0.62
H -1.78 -2.07 1.76
H -2.51 0.33 0.72
H 1.97 0.66 -2.17
H -0.12 -1.93 2.34
H 1.21 2.26 -1.97
C 1.55 1.37 -1.45
C -0.60 -0.72 0.63
SMILES: Cc1ccc(CF)[nH]1

26
C12H13N
H 1.26 -1.19 -1.97
C -1.45 -0.83 -2.08
H -4.41 1.47 -0.41
C 1.59 -0.40 -0.00
H 3.09 -0.71 3.57
C -3.39 1.64 -0.08
C -2.47 0.74 -0.81
H 0.23 -1.94 0.62
C -2.71 -0.26 -1.71
H 1.48 0.55 -1.90
C 2.67 -0.62 2.57
C 1.01 -0.30 -1.39
C 1.60 -1.43 2.19
H -3.36 1.47 1.00
C 2.65 0.40 0.39
N -1.10 0.80 -0.63
H -3.15 2.69 -0.26
H -0.64 1.39 0.03
H -3.68 -0.56 -2.07
C 3.19 0.30 1.67
H -1.28 -1.63 -2.78
H 3.07 1.12 -0.31
C -0.48 -0.15 -1.40
H 1.19 -2.15 2.88
H 4.02 0.93 1.96
C 1.07 -1.32 0.91
SMILES: Cc1ccc(Cc2ccccc2)[nH]1